Calculated conformers (isolated molecules, atoms numbered as in the SMILES, hydrogens last, from a machine-learned potential, ±0.1 kcal/mol)

CN([C@@H]1CCC[C@@H]1Br)[C@H]1CCC[C@H]2CC[C@@H]2C[C@H]1C(=O)O

conformer: shape, ΔE (kcal/mol)
1: C1-N2-C3-C4 -57°; C1-N2-C9-C10 -61°; C17-C18-C19-O20 73°; C18-C19-O21-H49 176°, 0.00
2: C1-N2-C3-C4 -55°; C1-N2-C9-C10 -62°; C17-C18-C19-O20 125°; C18-C19-O21-H49 -179°, 0.34
3: C1-N2-C3-C4 173°; C1-N2-C9-C10 -79°; C17-C18-C19-O20 25°; C18-C19-O21-H49 -179°, 0.93
4: C1-N2-C3-C4 -42°; C1-N2-C9-C10 154°; C17-C18-C19-O20 170°; C18-C19-O21-H49 -177°, 2.44

CN([C@@H]1CCC[C@@H]1Br)[C@H]1CCC[C@H]2CC[C@H]2C[C@@H]1C(=O)O

1: C1-N2-C3-C4 58°; C1-N2-C9-C10 69°; C17-C18-C19-O20 33°; C18-C19-O21-H49 -2°; hydrogen bond O21-H···N2 1.68 Å, 0.00
2: C1-N2-C3-C4 -63°; C1-N2-C9-C10 -58°; C17-C18-C19-O20 29°; C18-C19-O21-H49 7°; hydrogen bond O21-H···N2 1.68 Å, 1.24
3: C1-N2-C3-C4 -60°; C1-N2-C9-C10 -60°; C17-C18-C19-O20 124°; C18-C19-O21-H49 -178°, 1.90
4: C1-N2-C3-C4 56°; C1-N2-C9-C10 71°; C17-C18-C19-O20 113°; C18-C19-O21-H49 -178°, 1.96
5: C1-N2-C3-C4 171°; C1-N2-C9-C10 87°; C17-C18-C19-O20 -70°; C18-C19-O21-H49 179°, 3.98

C=CNC(=S)NNC(C)=O

1: C1-C2-N3-C4 -179°; C2-N3-C4-S5 0°; N3-C4-N6-N7 -9°; C4-N6-N7-C8 113°; N6-N7-C8-C9 -16°, 0.00
2: C1-C2-N3-C4 170°; C2-N3-C4-S5 171°; N3-C4-N6-N7 -175°; C4-N6-N7-C8 146°; N6-N7-C8-C9 -173°, 0.54
3: C1-C2-N3-C4 178°; C2-N3-C4-S5 -1°; N3-C4-N6-N7 -173°; C4-N6-N7-C8 143°; N6-N7-C8-C9 -174°, 0.68
4: C1-C2-N3-C4 178°; C2-N3-C4-S5 -1°; N3-C4-N6-N7 19°; C4-N6-N7-C8 96°; N6-N7-C8-C9 166°, 0.69
5: C1-C2-N3-C4 -20°; C2-N3-C4-S5 175°; N3-C4-N6-N7 -173°; C4-N6-N7-C8 159°; N6-N7-C8-C9 -175°, 1.59

Cc1ccc(C=C(C2CC2)C2CC2)cc1

1: C4-C5-C6-C7 -142°; C6-C7-C8-C9 28°; C6-C7-C11-C12 165°, 0.00
2: C4-C5-C6-C7 -42°; C6-C7-C8-C9 22°; C6-C7-C11-C12 -163°, 0.37
3: C4-C5-C6-C7 35°; C6-C7-C8-C9 50°; C6-C7-C11-C12 -83°, 1.49
4: C4-C5-C6-C7 144°; C6-C7-C8-C9 8°; C6-C7-C11-C12 -47°, 1.53

O=S(=O)(c1ccccc1)[C@@H]1CNCSC1

1: O1-S2-C4-C5 146°; O1-S2-C10-C11 -61°; S2 on C10 equatorial, 0.00
2: O1-S2-C4-C5 -148°; O1-S2-C10-C11 -178°; S2 on C10 equatorial, 0.10
3: O1-S2-C4-C5 156°; O1-S2-C10-C11 178°; S2 on C10 equatorial, 0.13
4: O1-S2-C4-C5 24°; O1-S2-C10-C11 49°; S2 on C10 axial; hydrogen bond N12-H···O1 2.24 Å, 1.40
5: O1-S2-C4-C5 -147°; O1-S2-C10-C11 169°; S2 on C10 axial; hydrogen bond N12-H···O3 2.23 Å, 1.75

C1C[C@@H]2C[C@@H]3CCN[C@H]3C[C@@H]2CN1

1: C4 on C3 axial; C10 on C11 equatorial; C2 on C3 equatorial; C6 on C5 equatorial; N8 on C9 equatorial; C12 on C11 axial, 0.00
2: differs in other angles, 5.03
3: differs in other angles, 6.38